# Geometry, calculated (isolated molecules, Å, at the energy minimum)

25
C9H13NO2
H -0.093 3.313 1.192
H 0.280 -0.350 1.144
H 1.914 2.484 2.306
H -0.409 -3.882 0.225
H -2.036 -1.106 -3.150
C 0.177 2.267 1.059
H 1.663 -2.811 0.587
C -1.230 -2.018 -1.378
H -0.719 2.579 -0.787
H -0.941 -2.932 1.609
H -1.492 -3.025 -1.672
C -0.525 0.588 -0.627
C -1.532 -0.939 -2.208
N -0.158 1.897 -0.308
C -1.182 0.348 -1.843
O 2.407 2.917 0.396
C -0.233 -0.492 0.204
C -0.265 -2.937 0.755
H -0.390 1.675 1.784
H 2.074 2.687 -0.478
C 1.670 2.127 1.307
O 1.038 -2.857 1.313
H -1.408 1.180 -2.497
C -0.584 -1.791 -0.170
H 1.973 1.078 1.237
SMILES: OCCNc1cccc(CO)c1

22
C8H11NO2
C 1.918 -0.111 0.116
H 3.721 0.766 0.843
C -2.156 -2.286 -1.107
H -1.975 -0.759 0.398
H -2.030 -0.164 -1.262
C 0.738 2.326 0.702
H -3.247 -2.285 -1.067
C 2.091 2.151 0.953
C -1.623 -0.953 -0.626
C -0.038 1.302 0.167
H -1.086 1.491 -0.008
H 2.681 2.955 1.372
H 2.380 -1.060 -0.123
H -1.847 -2.458 -2.136
H 0.724 4.120 1.336
N -0.181 -0.961 -0.705
H -1.963 -3.323 0.532
H 0.200 -1.874 -0.510
C 0.549 0.073 -0.134
C 2.668 0.919 0.653
O 0.091 3.500 0.969
O -1.617 -3.371 -0.362
SMILES: OCCNc1cccc(O)c1

22
C8H11NOS
H 0.423 2.027 3.305
C -0.114 0.324 0.422
N -0.986 -0.623 -0.098
H -1.355 -1.249 0.601
H -1.470 -2.888 -2.522
H 2.194 3.068 1.931
H 3.488 3.396 0.031
C -1.717 -2.352 -1.604
C -0.273 0.742 1.751
H -0.619 -0.621 -2.150
C 0.554 1.716 2.278
H -2.478 -3.858 -0.618
C 0.894 0.903 -0.350
H -2.681 -1.852 -1.731
H 1.051 0.590 -1.372
S 2.955 2.566 -0.869
O -1.758 -3.240 -0.492
H 0.326 -1.819 -1.254
H -1.054 0.299 2.356
C 1.717 1.892 0.193
C 1.555 2.306 1.509
C -0.651 -1.324 -1.317
SMILES: OCCNc1cccc(S)c1

28
C13H13NO
H 2.334 2.461 2.202
H -2.128 -1.456 -3.551
H -4.262 -2.041 -2.439
H -2.876 -0.185 1.162
C 3.635 -0.688 0.102
C -0.780 1.620 1.146
H 4.715 -0.706 -0.010
C 0.227 2.283 1.839
C 1.557 1.937 1.661
H -4.632 -1.387 -0.079
H 1.130 -0.563 -0.591
C -0.450 0.595 0.261
H 2.372 -1.797 1.078
H -0.384 -0.233 -2.316
C -3.496 -1.505 -1.897
H -1.813 1.912 1.276
N 3.258 0.604 0.593
C -3.703 -1.136 -0.572
O 3.326 -1.767 0.966
H -0.026 3.081 2.522
C -2.716 -0.451 0.126
C 0.893 0.245 0.086
H 3.184 -0.839 -0.879
C -1.503 -0.126 -0.487
C -2.295 -1.182 -2.518
C 1.907 0.911 0.777
H 3.831 0.913 1.361
C -1.307 -0.500 -1.819
SMILES: OCNc1cccc(-c2ccccc2)c1